# Conformers, calculated (isolated molecules, atoms numbered as in the SMILES, hydrogens last, machine-learned potential, ±0.004 eV)

## C=C(C)C(O)(O)COC

conformer: shape | energy above the lowest (eV)
- 1: C1-C2-C4-O5 -146°; C2-C4-O5-H15 -159°; C2-C4-O6-H16 -64°; C2-C4-C7-O8 163°; C4-C7-O8-C9 92°; hydrogen bond O5-H···O8 2.12 Å | 0.000
- 2: C1-C2-C4-O5 -22°; C2-C4-O5-H15 -66°; C2-C4-O6-H16 -163°; C2-C4-C7-O8 163°; C4-C7-O8-C9 -177°; hydrogen bond O6-H···O8 2.09 Å | 0.022
- 3: C1-C2-C4-O5 2°; C2-C4-O5-H15 -160°; C2-C4-O6-H16 -68°; C2-C4-C7-O8 166°; C4-C7-O8-C9 95°; hydrogen bond O5-H···O8 2.08 Å | 0.028
- 4: C1-C2-C4-O5 -108°; C2-C4-O5-H15 58°; C2-C4-O6-H16 77°; C2-C4-C7-O8 -66°; C4-C7-O8-C9 -175°; hydrogen bond O6-H···O8 2.24 Å | 0.096
- 5: C1-C2-C4-O5 -108°; C2-C4-O5-H15 -71°; C2-C4-O6-H16 -166°; C2-C4-C7-O8 167°; C4-C7-O8-C9 -177°; hydrogen bond O6-H···O8 2.07 Å | 0.115

## C=C/C=C\S[C@H](C=C)[Si](C)(C)C

- 1: C1-C2-C3-C4 -176°; C3-C4-S5-C6 -161°; C4-S5-C6-C7 -62°; S5-C6-C7-C8 125°; S5-C6-Si9-C10 -57° | 0.000
- 2: C1-C2-C3-C4 -177°; C3-C4-S5-C6 -162°; C4-S5-C6-C7 -67°; S5-C6-C7-C8 -17°; S5-C6-Si9-C10 -65° | 0.028
- 3: C1-C2-C3-C4 -177°; C3-C4-S5-C6 -149°; C4-S5-C6-C7 -148°; S5-C6-C7-C8 -15°; S5-C6-Si9-C10 -60° | 0.099

## C[C@H]([C@H]1C[C@H](O)CNc2cncnc21)C(C)(C)C

- 1: C1-C2-C3-C4 50°; C4-C5-O6-H27 -51°; C1-C2-C15-C16 -162° | 0.000
- 2: C1-C2-C3-C4 51°; C4-C5-O6-H27 53°; C1-C2-C15-C16 -46° | 0.000
- 3: C1-C2-C3-C4 -48°; C4-C5-O6-H27 -64°; C1-C2-C15-C16 -171° | 0.063
- 4: C1-C2-C3-C4 26°; C4-C5-O6-H27 49°; C1-C2-C15-C16 -69° | 0.099